## Calculated reaction enthalpies from bond strengths (gas phase, 298.15 K, bond dissociation enthalpies in kJ/mol, ±2 kJ/mol)

O=C(O)c1nc(C(F)(F)F)c[nH]1 + Br -> FC(F)(F)c1c[nH]c(Br)n1 + O=CO
Broken: C-C in O=C(O)c1nc(C(F)(F)F)c[nH]1 470.2, Br-H in Br 364.7
Formed: C-Br in FC(F)(F)c1c[nH]c(Br)n1 351.3, C-H in O=CO 411.6
ΔH = 834.9 - 762.9 = 72.0 kJ/mol